# Electron affinities of radicals, calculated (gas phase, 298.15 K, machine-learned potential, ±0.7 kcal/mol)

radical,anion,electron affinity (kcal/mol)
O=C(OCOc1ccccc1)c1nnsc1C(=O)[CH]B(O)O,O=C(OCOc1ccccc1)c1nnsc1C(=O)[CH-]B(O)O,81.5
[O]B(O)CC(=O)c1snnc1C(=O)OCOc1ccccc1,O=C(OCOc1ccccc1)c1nnsc1C(=O)CB([O-])O,90.6